A distorted molecule, computed positions (Å) and forces (eV/Å, ±0.009). Atoms in the order of the SMILES, hydrogens last

CO[C@](O)(CNC(C)=O)N(C)C

Energy above the relaxed shape: 0.144 eV

{"atoms": ["C", "O", "C", "O", "C", "N", "C", "C", "O", "N", "C", "C", "H", "H", "H", "H", "H", "H", "H", "H", "H", "H", "H", "H", "H", "H", "H", "H"],
 "positions": [[0.505, -3.251, 0.237], [0.989, -1.975, 0.631], [0.295, -0.89, 0.069], [0.281, -0.937, -1.318], [1.12, 0.306, 0.578], [0.719, 1.584, 0.029], [1.153, 2.001, -1.181], [0.745, 3.389, -1.598], [1.834, 1.285, -1.906], [-1.089, -0.948, 0.498], [-2.014, -0.032, -0.142], [-1.268, -0.956, 1.934], [1.208, -3.973, 0.642], [0.476, -3.333, -0.848], [-0.491, -3.438, 0.636], [1.01, -0.393, -1.655], [1.054, 0.35, 1.662], [2.158, 0.122, 0.309], [0.146, 2.199, 0.574], [0.225, 3.935, -0.815], [1.638, 3.935, -1.892], [0.1, 3.31, -2.471], [-2.948, -0.37, 0.001], [-1.817, 0.009, -1.207], [-1.967, 0.985, 0.272], [-2.288, -1.263, 2.16], [-1.115, 0.035, 2.393], [-0.58, -1.659, 2.396]],
 "forces": [[-0.014, -0.008, 0.011], [0.013, -0.018, -0.009], [-0.019, 0.014, 0.032], [0.017, 0.006, -0.003], [-0.018, -0.008, 0.013], [0.016, -0.023, 0.026], [0.011, 0.024, -0.022], [0.014, -0.004, -0.018], [-0.007, -0.005, -0.004], [0.101, -0.023, -0.023], [3.139, 1.194, -0.538], [-0.001, 0.032, 0.018], [0.001, 0.006, -0.002], [-0.002, 0.005, -0.006], [0.012, 0.003, -0.002], [-0.009, -0.013, 0.004], [-0.002, 0.004, -0.015], [0.014, 0.002, -0.003], [-0.012, 0.01, 0.006], [-0.006, 0.004, 0.008], [-0.007, -0.001, 0.006], [-0.001, -0.003, 0.001], [-3.378, -1.25, 0.532], [0.065, 0.026, 0.0], [0.079, 0.054, -0.008], [-0.008, -0.011, 0.005], [-0.002, -0.01, -0.009], [0.002, -0.007, 0.001]]}